**Reaction enthalpies from bond strengths (computed, isolated molecules, 298.15 K, bond dissociation enthalpies in kJ/mol, ±2 kJ/mol)**

NCCCCCCC=O + ammonia (N) -> NCCCCN + propanal (CCC=O)
Broken: C-C in NCCCCCCC=O 372.1, N-H in ammonia (N) 448.6
Formed: C-N in NCCCCN 356.6, C-H in propanal (CCC=O) 425.4
ΔH = 820.7 - 782.0 = 38.7 kJ/mol

NC(=O)c1cccc(NC(=O)CF)c1 + hydrogen chloride (Cl) -> NC(=O)c1cccc(NC(=O)C(F)Cl)c1 + hydrogen ([H][H])
Broken: C-H in NC(=O)c1cccc(NC(=O)CF)c1 398.3, Cl-H in hydrogen chloride (Cl) 431.1
Formed: C-Cl in NC(=O)c1cccc(NC(=O)C(F)Cl)c1 320.2, H-H in hydrogen ([H][H]) 435.4
ΔH = 829.4 - 755.6 = 73.8 kJ/mol

CN1CCN(F)CC1 + methane (C) -> CN1CCN(C)CC1 + hydrogen fluoride (F)
Broken: N-F in CN1CCN(F)CC1 298.3, C-H in methane (C) 438.0
Formed: N-C in CN1CCN(C)CC1 338.1, F-H in hydrogen fluoride (F) 570.3
ΔH = 736.3 - 908.4 = -172.1 kJ/mol

CSc1cc(CO)c(C(C)(C)C)o1 + ammonia (N) -> methylamine (CN) + CSc1cc(CO)c(C(C)C)o1
Broken: C-C in CSc1cc(CO)c(C(C)(C)C)o1 296.0, N-H in ammonia (N) 448.6
Formed: C-N in methylamine (CN) 352.4, C-H in CSc1cc(CO)c(C(C)C)o1 345.5
ΔH = 744.6 - 697.9 = 46.7 kJ/mol